# Computed conformers (gas phase, atoms numbered as in the SMILES, hydrogens last, ±0.1 kcal/mol)

## OB(O)[C@@H]1C=C[C@H](c2cccs2)C=C1

| conformer | shape | ΔE (kcal/mol) |
| --- | --- | --- |
| 1 | H15-O1-B2-O3 177°; O1-B2-O3-H16 -2°; O1-B2-C4-C5 94°; C6-C7-C8-C9 136° | 0.00 |
| 2 | H15-O1-B2-O3 179°; O1-B2-O3-H16 -1°; O1-B2-C4-C5 87°; C6-C7-C8-C9 -27° | 0.15 |
| 3 | H15-O1-B2-O3 178°; O1-B2-O3-H16 178°; O1-B2-C4-C5 -86°; C6-C7-C8-C9 135° | 2.70 |
| 4 | H15-O1-B2-O3 180°; O1-B2-O3-H16 179°; O1-B2-C4-C5 87°; C6-C7-C8-C9 -28° | 2.71 |
| 5 | H15-O1-B2-O3 -1°; O1-B2-O3-H16 0°; O1-B2-C4-C5 -28°; C6-C7-C8-C9 113° | 5.21 |

## O[C@@H]1C=C[C@@H]([C@H]2CO2)C=C1

| conformer | shape | ΔE (kcal/mol) |
| --- | --- | --- |
| 1 | H11-O1-C2-C3 62°; C4-C5-C6-C7 -143° | 0.00 |
| 2 | H11-O1-C2-C3 64°; C4-C5-C6-C7 97° | 0.43 |
| 3 | H11-O1-C2-C3 65°; C4-C5-C6-C7 -16° | 1.73 |

## O[C@@H]1C=C[C@@H](CF)C=C1

| conformer | shape | ΔE (kcal/mol) |
| --- | --- | --- |
| 1 | H10-O1-C2-C3 62°; C4-C5-C6-F7 -62° | 0.00 |
| 2 | H10-O1-C2-C3 62°; C4-C5-C6-F7 63° | 0.90 |